Computed bond strengths (isolated molecules, 298.15 K, ±0.5 kcal/mol):

ClC=Cc1ccco1

| bond | radicals formed | bond dissociation enthalpy (kcal/mol) |
| --- | --- | --- |
| C-Cl | chlorine atom ([Cl]) + [CH]=Cc1ccco1 | 96.3 |
| C-C | [CH]=CCl + [c]1ccco1 | 127.1 |
| C-H | Cl[C]=Cc1ccco1 + hydrogen atom ([H]) | 109.9 |
| C-H | ClC=[C]c1ccco1 + hydrogen atom ([H]) | 104.6 |
| C-H | ClC=Cc1[c]cco1 + hydrogen atom ([H]) | 119.7 |
| C-H | ClC=Cc1c[c]co1 + hydrogen atom ([H]) | 120.1 |
| C-H | ClC=Cc1cc[c]o1 + hydrogen atom ([H]) | 120.0 |

CC(=O)C(NO)N(c1nc(Cl)no1)C(F)(F)NCC(=O)O

| bond | radicals formed | bond dissociation enthalpy (kcal/mol) |
| --- | --- | --- |
| C-C | methyl radical ([CH3]) + O=[C]C(NO)N(c1nc(Cl)no1)C(F)(F)NCC(=O)O | 89.3 |
| C-C | acetyl radical (C[C]=O) + O=C(O)CNC(F)(F)N([CH]NO)c1nc(Cl)no1 | 79.4 |
| C-N | CC(=O)[CH]N(c1nc(Cl)no1)C(F)(F)NCC(=O)O + [NH]O | 63.1 |
| N-O | CC(=O)C([NH])N(c1nc(Cl)no1)C(F)(F)NCC(=O)O + hydroxyl radical ([OH]) | 62.7 |
| C-N | CC(=O)[CH]NO + O=C(O)CNC(F)(F)[N]c1nc(Cl)no1 | 59.2 |
| C-N | CC(=O)C([N]C(F)(F)NCC(=O)O)NO + Clc1n[c]on1 | 107.7 |
| C-Cl | CC(=O)C(NO)N(c1n[c]no1)C(F)(F)NCC(=O)O + chlorine atom ([Cl]) | 99.0 |
| C-N | CC(=O)C([N]c1nc(Cl)no1)NO + O=C(O)CN[C](F)F | 83.9 |
| C-F | CC(=O)C(NO)N([C](F)NCC(=O)O)c1nc(Cl)no1 + fluorine atom ([F]) | 119.9 |
| C-N | CC(=O)C(NO)N([C](F)F)c1nc(Cl)no1 + [NH]CC(=O)O | 96.9 |
| C-N | CC(=O)C(NO)N(c1nc(Cl)no1)C([NH])(F)F + [CH2]C(=O)O | 85.6 |
| C-C | [CH2]NC(F)(F)N(c1nc(Cl)no1)C(NO)C(C)=O + O=[C]O | 86.6 |
| C-O | CC(=O)C(NO)N(c1nc(Cl)no1)C(F)(F)NC[C]=O + hydroxyl radical ([OH]) | 109.1 |
| C-H | [CH2]C(=O)C(NO)N(c1nc(Cl)no1)C(F)(F)NCC(=O)O + hydrogen atom ([H]) | 96.5 |
| C-H | CC(=O)[C](NO)N(c1nc(Cl)no1)C(F)(F)NCC(=O)O + hydrogen atom ([H]) | 81.5 |
| N-H | CC(=O)C([N]O)N(c1nc(Cl)no1)C(F)(F)NCC(=O)O + hydrogen atom ([H]) | 87.4 |
| O-H | CC(=O)C(N[O])N(c1nc(Cl)no1)C(F)(F)NCC(=O)O + hydrogen atom ([H]) | 77.8 |
| N-H | CC(=O)C(NO)N(c1nc(Cl)no1)C(F)(F)[N]CC(=O)O + hydrogen atom ([H]) | 104.4 |
| C-H | CC(=O)C(NO)N(c1nc(Cl)no1)C(F)(F)N[CH]C(=O)O + hydrogen atom ([H]) | 85.9 |
| O-H | CC(=O)C(NO)N(c1nc(Cl)no1)C(F)(F)NCC([O])=O + hydrogen atom ([H]) | 109.5 |

COCOC(=O)C=C[SiH3]

| bond | radicals formed | bond dissociation enthalpy (kcal/mol) |
| --- | --- | --- |
| C-O | methyl radical ([CH3]) + [O]COC(=O)C=C[SiH3] | 83.1 |
| C-O | methoxy radical (C[O]) + [CH2]OC(=O)C=C[SiH3] | 88.7 |
| C-O | [CH2]OC + [O]C(=O)C=C[SiH3] | 90.8 |
| C-O | COC[O] + O=[C]C=C[SiH3] | 97.4 |
| C-C | COCO[C]=O + [CH]=C[SiH3] | 101.6 |
| C-Si | [CH]=CC(=O)OCOC + [SiH3] | 98.7 |
| C-H | [CH2]OCOC(=O)C=C[SiH3] + hydrogen atom ([H]) | 98.7 |
| C-H | CO[CH]OC(=O)C=C[SiH3] + hydrogen atom ([H]) | 98.0 |
| C-H | COCOC(=O)[C]=C[SiH3] + hydrogen atom ([H]) | 109.9 |
| C-H | COCOC(=O)C=[C][SiH3] + hydrogen atom ([H]) | 105.2 |
| Si-H | COCOC(=O)C=C[SiH2] + hydrogen atom ([H]) | 89.7 |

COC(=O)c1cccc(S(=O)(=O)NC[N+](=O)[O-])c1

| bond | radicals formed | bond dissociation enthalpy (kcal/mol) |
| --- | --- | --- |
| C-O | methyl radical ([CH3]) + [O]C(=O)c1cccc(S(=O)(=O)NC[N+](=O)[O-])c1 | 89.2 |
| C-O | methoxy radical (C[O]) + O=[C]c1cccc(S(=O)(=O)NC[N+](=O)[O-])c1 | 101.9 |
| C-C | CO[C]=O + O=[N+]([O-])CNS(=O)(=O)c1c[c]ccc1 | 108.0 |
| C-S | COC(=O)c1c[c]ccc1 + O=[N+]([O-])CN[S](=O)=O | 86.8 |
| N-S | COC(=O)c1cccc([S](=O)=O)c1 + [NH]C[N+](=O)[O-] | 73.9 |
| C-N | COC(=O)c1cccc(S([NH])(=O)=O)c1 + [CH2][N+](=O)[O-] | 90.6 |
| C-H | [CH2]OC(=O)c1cccc(S(=O)(=O)NC[N+](=O)[O-])c1 + hydrogen atom ([H]) | 101.9 |
| C-H | COC(=O)c1[c]ccc(S(=O)(=O)NC[N+](=O)[O-])c1 + hydrogen atom ([H]) | 114.6 |
| C-H | COC(=O)c1c[c]cc(S(=O)(=O)NC[N+](=O)[O-])c1 + hydrogen atom ([H]) | 113.7 |
| C-H | COC(=O)c1cc[c]c(S(=O)(=O)NC[N+](=O)[O-])c1 + hydrogen atom ([H]) | 114.9 |
| N-H | COC(=O)c1cccc(S(=O)(=O)[N]C[N+](=O)[O-])c1 + hydrogen atom ([H]) | 107.4 |
| C-H | COC(=O)c1cccc(S(=O)(=O)N[CH][N+](=O)[O-])c1 + hydrogen atom ([H]) | 90.9 |
| C-H | COC(=O)c1[c]c(S(=O)(=O)NC[N+](=O)[O-])ccc1 + hydrogen atom ([H]) | 115.3 |
| C-N | [CH2]NS(=O)(=O)c1cccc(C(=O)OC)c1 + O=[N+][O-] | 57.3 |

C#CC1CCCC(C)N1

| bond | radicals formed | bond dissociation enthalpy (kcal/mol) |
| --- | --- | --- |
| C-C | [C]#C + CC1CCC[CH]N1 | 117.1 |
| C-C | C#CC1CCC[CH]N1 + methyl radical ([CH3]) | 84.5 |
| C-H | [C]#CC1CCCC(C)N1 + hydrogen atom ([H]) | 131.9 |
| C-H | C#C[C]1CCCC(C)N1 + hydrogen atom ([H]) | 81.1 |
| C-H | C#CC1[CH]CCC(C)N1 + hydrogen atom ([H]) | 101.2 |
| C-H | C#CC1C[CH]CC(C)N1 + hydrogen atom ([H]) | 99.4 |
| C-H | C#CC1CC[CH]C(C)N1 + hydrogen atom ([H]) | 100.6 |
| C-H | C#CC1CCC[C](C)N1 + hydrogen atom ([H]) | 92.2 |
| C-H | C#CC1CCCC([CH2])N1 + hydrogen atom ([H]) | 102.7 |
| N-H | C#CC1CCCC(C)[N]1 + hydrogen atom ([H]) | 97.1 |

CC(=O)SCc1ccc(C(F)(F)F)cc1

| bond | radicals formed | bond dissociation enthalpy (kcal/mol) |
| --- | --- | --- |
| C-C | methyl radical ([CH3]) + O=[C]SCc1ccc(C(F)(F)F)cc1 | 84.5 |
| C-S | acetyl radical (C[C]=O) + FC(F)(F)c1ccc(C[S])cc1 | 76.8 |
| C-S | CC(=O)[S] + [CH2]c1ccc(C(F)(F)F)cc1 | 65.7 |
| C-C | [CH2]SC(C)=O + FC(F)(F)c1cc[c]cc1 | 97.8 |
| C-C | CC(=O)SCc1cc[c]cc1 + F[C](F)F | 110.9 |
| C-F | CC(=O)SCc1ccc([C](F)F)cc1 + fluorine atom ([F]) | 119.2 |
| C-H | [CH2]C(=O)SCc1ccc(C(F)(F)F)cc1 + hydrogen atom ([H]) | 97.1 |
| C-H | CC(=O)S[CH]c1ccc(C(F)(F)F)cc1 + hydrogen atom ([H]) | 85.2 |
| C-H | CC(=O)SCc1[c]cc(C(F)(F)F)cc1 + hydrogen atom ([H]) | 113.3 |
| C-H | CC(=O)SCc1c[c]c(C(F)(F)F)cc1 + hydrogen atom ([H]) | 114.1 |

CCOc1nnc(Cl)o1

| bond | radicals formed | bond dissociation enthalpy (kcal/mol) |
| --- | --- | --- |
| C-C | methyl radical ([CH3]) + [CH2]Oc1nnc(Cl)o1 | 92.5 |
| C-O | ethyl radical ([CH2]C) + [O]c1nnc(Cl)o1 | 63.3 |
| C-O | CC[O] + Clc1nn[c]o1 | 115.2 |
| C-Cl | CCOc1nn[c]o1 + chlorine atom ([Cl]) | 100.0 |
| C-H | [CH2]COc1nnc(Cl)o1 + hydrogen atom ([H]) | 103.1 |
| C-H | C[CH]Oc1nnc(Cl)o1 + hydrogen atom ([H]) | 99.2 |

O=CC1CN([N+](=O)[O-])CCO1

| bond | radicals formed | bond dissociation enthalpy (kcal/mol) |
| --- | --- | --- |
| C-C | formyl radical ([CH]=O) + O=[N+]([O-])N1C[CH]OCC1 | 79.4 |
| C-H | O=[C]C1CN([N+](=O)[O-])CCO1 + hydrogen atom ([H]) | 90.6 |
| C-H | O=C[C]1CN([N+](=O)[O-])CCO1 + hydrogen atom ([H]) | 84.6 |
| C-H | O=CC1[CH]N([N+](=O)[O-])CCO1 + hydrogen atom ([H]) | 94.8 |
| C-H | O=CC1CN([N+](=O)[O-])[CH]CO1 + hydrogen atom ([H]) | 94.8 |
| C-H | O=CC1CN([N+](=O)[O-])C[CH]O1 + hydrogen atom ([H]) | 98.5 |
| N-N | O=CC1C[N]CCO1 + O=[N+][O-] | 46.8 |